Bonds broken and formed, computed (isolated molecules, 298.15 K, bond dissociation enthalpies in kJ/mol, ±1.8 kJ/mol)

NCCC=NO + hydrogen bromide (Br) -> NCBr + CC=NO: ΔH -1.6 kJ/mol
  broken: C-C in NCCC=NO 286.3, Br-H in hydrogen bromide (Br) 364.7
  formed: C-Br in NCBr 285.1, C-H in CC=NO 367.5